Computed bond dissociation enthalpies of CCCNC(=O)CCl (gas phase, 298.15 K, machine-learned potential, ±0.02 eV):

bond	radicals formed	bond dissociation enthalpy (eV)
C-Cl	[CH2]C(=O)NCCC + chlorine atom, [Cl]	3.495
C-C	ethyl radical, [CH2]C + [CH2]NC(=O)CCl	3.604
C-C	CCCN[C]=O + [CH2]Cl	3.719
C-C	methyl radical, [CH3] + [CH2]CNC(=O)CCl	3.923
C-H	CCCNC(=O)[CH]Cl + hydrogen atom, [H]	4.052
C-H	CC[CH]NC(=O)CCl + hydrogen atom, [H]	4.053
C-N	CCC[NH] + O=[C]CCl	4.295
C-H	C[CH]CNC(=O)CCl + hydrogen atom, [H]	4.311
C-N	[CH2]CC + [NH]C(=O)CCl	4.317
C-H	[CH2]CCNC(=O)CCl + hydrogen atom, [H]	4.403
N-H	CCC[N]C(=O)CCl + hydrogen atom, [H]	4.759